Computed reaction energies (isolated molecules, 298.15 K, from a machine-learned potential, ±4 kJ/mol)

{"reaction": "CSc1cccc(NC(=O)CN)c1 + ClCl = NCC(=O)Nc1cccc(SCCl)c1 + Cl", "type": "chlorination of a saturated carbon", "heat_of_reaction_kj_per_mol": -109.0, "gibbs_energy_of_reaction_kj_per_mol": -105.8}
{"reaction": "CSc1cccc(NC(=O)CS(C)(=O)=O)c1 + C = CS(C)(=O)=O + CSc1cccc(NC(C)=O)c1", "type": "exchange of groups with methane", "heat_of_reaction_kj_per_mol": 14.0, "gibbs_energy_of_reaction_kj_per_mol": 0.5}